Calculated bond dissociation enthalpy by substituent (isolated molecules, 298.15 K, from a machine-learned potential, ±0.6 kcal/mol)

substituent: molecule | product | bond dissociation enthalpy (kcal/mol)
- isopropenyl: C=C(C)c1cccnc1S(C)(=O)=O | C=C(C)c1c[c]cnc1S(C)(=O)=O + [H] | 113.6
- 4-fluorophenyl: CS(=O)(=O)c1ncccc1-c1ccc(F)cc1 | CS(=O)(=O)c1nc[c]cc1-c1ccc(F)cc1 + [H] | 113.7
- mercapto: CS(=O)(=O)c1ncccc1S | CS(=O)(=O)c1nc[c]cc1S + [H] | 113.8
- hydroxymethyl: CS(=O)(=O)c1ncccc1CO | CS(=O)(=O)c1nc[c]cc1CO + [H] | 113.8
- methylsulfonyl: CS(=O)(=O)c1cccnc1S(C)(=O)=O | CS(=O)(=O)c1c[c]cnc1S(C)(=O)=O + [H] | 114.1

- methoxy: COC(NC(=O)c1ccccc1)C(C)=O | COC(NC(=O)c1[c]cccc1)C(C)=O + [H] | 111.1
- hydroxymethyl: CC(=O)C(CO)NC(=O)c1ccccc1 | CC(=O)C(CO)NC(=O)c1[c]cccc1 + [H] | 111.3
- cyano: CC(=O)C(C#N)NC(=O)c1ccccc1 | CC(=O)C(C#N)NC(=O)c1[c]cccc1 + [H] | 111.3
- vinyl: C=CC(NC(=O)c1ccccc1)C(C)=O | C=CC(NC(=O)c1[c]cccc1)C(C)=O + [H] | 111.3
- carbamoyl: CC(=O)C(NC(=O)c1ccccc1)C(N)=O | CC(=O)C(NC(=O)c1[c]cccc1)C(N)=O + [H] | 111.4

- 4-fluorophenyl: CC(CS(C)(=O)=O)OC(=O)Cc1ccc(F)cc1 | CC(CS(C)(=O)=O)OC(=O)[CH]c1ccc(F)cc1 + [H] | 85.6
- cyclobutyl: CC(CS(C)(=O)=O)OC(=O)CC1CCC1 | CC(CS(C)(=O)=O)OC(=O)[CH]C1CCC1 + [H] | 93.0
- propargyl: C#CCCC(=O)OC(C)CS(C)(=O)=O | C#CC[CH]C(=O)OC(C)CS(C)(=O)=O + [H] | 95.9
- aminomethyl: CC(CS(C)(=O)=O)OC(=O)CCN | CC(CS(C)(=O)=O)OC(=O)[CH]CN + [H] | 97.5
- H: CC(=O)OC(C)CS(C)(=O)=O | [CH2]C(=O)OC(C)CS(C)(=O)=O + [H] | 99.5